**Calculated isomers (gas phase, 298.15 K, ±0.8 kJ/mol)**

**C5H12N2S**

isomer: ΔH relative to the lowest isomer listed (kJ/mol)
- CN(C)C/N=C/CS: 0.0
- CN(C)C/N=C\CS: 14.2

**C6H9NO2**

- CCC(=O)/N=C/[C@H]1CO1: 0.0
- CCC(=O)/N=C\[C@H]1CO1: 3.5